## Calculated geometry and vibrations (gas phase, Å, at the energy minimum)

### CS(=O)(=O)CSCCO, C4H10O3S2

Frequencies (harmonic, cm-1): 61, 65, 116, 154, 196, 199, 239, 277, 293, 319, 370, 454, 463, 509, 630, 662, 685, 754, 788, 831, 888, 959, 974, 984, 1035, 1108, 1136, 1183, 1202, 1237, 1258, 1329, 1350, 1363, 1409, 1417, 1439, 1451, 1459, 1467, 1500, 3031, 3051, 3063, 3070, 3082, 3112, 3143, 3170, 3179, 3712
Zero-point energy: 4.081 eV
Entropy at 298.15 K (vibrations below 60 cm^-1 counted as 60): 427.9 J/(mol K)
Rotational constants (GHz): 1.898, 0.867, 0.708

19
CS(=O)(=O)CSCCO
C 0.8876 -0.1548 -2.6476
S 1.4598 0.2017 -1.0192
O 2.8764 -0.0047 -0.9713
O 0.9172 1.4826 -0.6430
C 0.7150 -1.0732 -0.0099
S -1.0781 -1.1644 -0.1138
C -1.6134 -0.5220 1.4919
C -1.4121 0.9634 1.7329
O -0.0591 1.2881 1.9594
H -0.1962 -0.0892 -2.6662
H 1.2391 -1.1419 -2.9353
H 1.3311 0.6065 -3.2848
H 1.0377 -0.8494 1.0066
H 1.1615 -2.0100 -0.3384
H -1.1278 -1.0986 2.2787
H -2.6784 -0.7606 1.5079
H -1.8241 1.5362 0.8995
H -1.9648 1.2316 2.6354
H 0.3286 1.5585 1.1173

### CS(=O)(=O)CSCS, C3H8O2S3

Frequencies (harmonic, cm-1): 50, 70, 157, 171, 194, 206, 284, 294, 322, 341, 373, 451, 514, 661, 684, 727, 765, 777, 805, 858, 972, 982, 994, 1138, 1174, 1207, 1235, 1256, 1350, 1366, 1413, 1438, 1457, 1466, 2700, 3053, 3064, 3093, 3135, 3169, 3170, 3182
Zero-point energy: 3.144 eV
Entropy at 298.15 K (vibrations below 60 cm^-1 counted as 60): 416.8 J/(mol K)
Rotational constants (GHz): 2.031, 0.826, 0.703

16
CS(=O)(=O)CSCS
C 0.4906 -1.1862 -1.8918
S 0.5816 -1.1836 -0.1304
O 1.5713 -0.2180 0.2651
O 0.6917 -2.5385 0.3229
C -1.0088 -0.5785 0.4064
S -1.4752 1.0415 -0.1883
C -0.3027 2.1174 0.6911
S -0.1539 1.8571 2.4686
H 0.3049 -0.1766 -2.2446
H 1.4612 -1.5435 -2.2278
H -0.2931 -1.8707 -2.2044
H -0.9547 -0.5933 1.4971
H -1.7647 -1.2884 0.0759
H -0.6984 3.1187 0.5375
H 0.6805 2.0432 0.2417
H 0.8698 0.9994 2.3808

### CS(=O)(=O)CSC[N+](=O)[O-], C3H7NO4S2

Frequencies (harmonic, cm-1): 14, 54, 59, 140, 162, 192, 220, 255, 293, 322, 369, 450, 455, 513, 593, 684, 720, 756, 786, 817, 854, 922, 952, 972, 986, 1135, 1180, 1219, 1240, 1297, 1351, 1377, 1399, 1422, 1458, 1460, 1466, 1616, 3064, 3077, 3103, 3148, 3170, 3181, 3190
Zero-point energy: 3.229 eV
Entropy at 298.15 K (vibrations below 60 cm^-1 counted as 60): 441.4 J/(mol K)
Rotational constants (GHz): 2.165, 0.551, 0.515

17
CS(=O)(=O)CSC[N+](=O)[O-]
C 2.1511 1.4918 0.3896
S 0.6381 1.0020 1.1530
O 0.8069 1.0493 2.5734
O -0.4333 1.7277 0.5296
C 0.4609 -0.7197 0.7153
S 0.3333 -1.0411 -1.0481
C -1.3446 -0.5206 -1.3814
N -2.3480 -1.5747 -1.0156
O -3.0877 -1.9718 -1.8982
O -2.3619 -1.9463 0.1480
H 2.0711 1.3621 -0.6853
H 2.2738 2.5426 0.6412
H 2.9651 0.9066 0.8084
H -0.4243 -1.0717 1.2436
H 1.3355 -1.2507 1.0869
H -1.5918 0.3717 -0.8122
H -1.4442 -0.3574 -2.4482

### CS(=O)(=O)CSCc1ccccc1, C9H12O2S2

Frequencies (harmonic, cm-1): 31, 46, 56, 97, 129, 176, 188, 210, 285, 297, 328, 349, 371, 411, 450, 482, 513, 572, 627, 679, 696, 713, 755, 780, 800, 823, 846, 864, 912, 944, 971, 983, 993, 1009, 1018, 1050, 1098, 1137, 1168, 1175, 1190, 1201, 1233, 1239, 1282, 1336, 1349, 1366, 1368, 1414, 1458, 1467, 1473, 1492, 1533, 1633, 1653, 3054, 3064, 3072, 3132, 3144, 3169, 3174, 3181, 3182, 3190, 3199, 3209
Zero-point energy: 5.361 eV
Entropy at 298.15 K (vibrations below 60 cm^-1 counted as 60): 478.8 J/(mol K)
Rotational constants (GHz): 1.207, 0.394, 0.339

25
CS(=O)(=O)CSCc1ccccc1
C -0.7109 -3.1377 2.3304
S -1.2564 -1.6046 1.6490
O -1.6915 -1.8456 0.3012
O -2.1485 -0.9831 2.5839
C 0.2186 -0.5997 1.5910
S 1.5563 -1.2481 0.5942
C 0.9496 -0.8852 -1.0868
C 0.6130 0.5613 -1.2863
C 1.6202 1.5265 -1.3430
C 1.3012 2.8671 -1.5060
C -0.0314 3.2604 -1.6075
C -1.0388 2.3063 -1.5486
C -0.7182 0.9604 -1.3878
H -0.3397 -2.9665 3.3371
H 0.0528 -3.5640 1.6874
H -1.5946 -3.7708 2.3558
H 0.5744 -0.4878 2.6138
H -0.1208 0.3713 1.2243
H 0.0942 -1.5220 -1.2928
H 1.7818 -1.1906 -1.7207
H 2.6548 1.2218 -1.2505
H 2.0884 3.6061 -1.5536
H -0.2797 4.3049 -1.7306
H -2.0747 2.6050 -1.6236
H -1.5002 0.2145 -1.3300

### C[S@](=O)CSCB(O)O, C3H9BO3S2

Frequencies (harmonic, cm-1): 29, 82, 94, 157, 180, 202, 217, 238, 305, 332, 349, 449, 458, 555, 618, 643, 704, 725, 770, 793, 814, 843, 874, 961, 972, 1044, 1082, 1112, 1159, 1166, 1205, 1224, 1335, 1387, 1410, 1444, 1456, 1463, 1468, 3043, 3053, 3070, 3122, 3136, 3150, 3162, 3535, 3848
Zero-point energy: 3.685 eV
Entropy at 298.15 K (vibrations below 60 cm^-1 counted as 60): 431.6 J/(mol K)
Rotational constants (GHz): 1.842, 0.792, 0.657

18
C[S@](=O)CSCB(O)O
C -0.1289 2.4445 0.6961
S 0.7295 1.1766 1.6162
O 1.7044 0.5582 0.6699
C -0.6601 0.0124 1.8020
S -1.4687 -0.5498 0.3093
C -0.2844 -1.7839 -0.3375
B 0.2808 -1.3016 -1.7389
O -0.1898 -1.9328 -2.8535
O 1.1760 -0.2976 -1.8627
H 0.6112 3.2042 0.4597
H -0.5388 2.0025 -0.2100
H -0.9147 2.8669 1.3206
H -1.4009 0.5232 2.4193
H -0.2532 -0.8270 2.3651
H -0.8157 -2.7305 -0.4028
H 0.5159 -1.8768 0.3952
H 0.2014 -1.5628 -3.6484
H 1.4363 0.0744 -0.9997

### C[S@](=O)CSCCCl, C4H9ClOS2

Frequencies (harmonic, cm-1): 22, 56, 68, 152, 180, 214, 220, 238, 297, 325, 346, 448, 619, 696, 721, 748, 761, 783, 817, 955, 966, 999, 1072, 1108, 1142, 1178, 1224, 1248, 1310, 1330, 1339, 1410, 1456, 1466, 1470, 1504, 3043, 3054, 3071, 3102, 3123, 3130, 3149, 3162, 3183
Zero-point energy: 3.528 eV
Entropy at 298.15 K (vibrations below 60 cm^-1 counted as 60): 432.0 J/(mol K)
Rotational constants (GHz): 1.966, 0.617, 0.524

17
C[S@](=O)CSCCCl
C 2.0840 1.1007 -1.0618
S 0.7302 0.2336 -1.8494
O -0.5032 0.9943 -1.5353
C 0.7461 -1.2467 -0.7882
S 0.5549 -1.0219 0.9812
C -1.2429 -0.8661 1.1730
C -1.6810 0.5732 1.3325
Cl -3.4381 0.6169 1.6743
H 1.8464 1.2411 -0.0092
H 3.0020 0.5286 -1.1888
H 2.1669 2.0580 -1.5691
H -0.0492 -1.8829 -1.1754
H 1.7024 -1.7430 -0.9597
H -1.5017 -1.4401 2.0609
H -1.7285 -1.3268 0.3148
H -1.1847 1.0435 2.1761
H -1.5037 1.1376 0.4239